Conformers, computed (isolated molecules, atoms numbered as in the SMILES, hydrogens last, machine-learned potential, ±0.4 kJ/mol)

C=C(CO/C=C\C(=O)O)C(F)(F)F:

conformer,shape,energy above the lowest (kJ/mol)
1,C1-C2-C3-O4 1°; C2-C3-O4-C5 -178°; C3-O4-C5-C6 -180°; C5-C6-C7-O8 -1°; C6-C7-O9-H20 -180°,0.00
2,C1-C2-C3-O4 -8°; C2-C3-O4-C5 -84°; C3-O4-C5-C6 162°; C5-C6-C7-O8 170°; C6-C7-O9-H20 -179°,2.85
3,C1-C2-C3-O4 -2°; C2-C3-O4-C5 177°; C3-O4-C5-C6 179°; C5-C6-C7-O8 180°; C6-C7-O9-H20 -180°,3.70
4,C1-C2-C3-O4 7°; C2-C3-O4-C5 78°; C3-O4-C5-C6 -169°; C5-C6-C7-O8 178°; C6-C7-O9-H20 -2°,5.29
5,C1-C2-C3-O4 130°; C2-C3-O4-C5 -63°; C3-O4-C5-C6 -21°; C5-C6-C7-O8 -16°; C6-C7-O9-H20 176°,6.31

O[C@H]1CC[C@H]2CCCC[C@H]2C1:

conformer,shape,energy above the lowest (kJ/mol)
1,H12-O1-C2-C3 64°,0.00
2,H12-O1-C2-C3 -170°,1.04
3,H12-O1-C2-C3 63°,9.33
4,H12-O1-C2-C3 -171°,9.90
5,H12-O1-C2-C3 177°,10.84

C[P@](CB(O)O)[C@@H]1CCC[C@H](OCC2CCOCC2)C1:

conformer,shape,energy above the lowest (kJ/mol)
1,C1-P2-C3-B4 178°; P2-C3-B4-O5 -40°; C3-B4-O5-H26 6°; C3-B4-O6-H27 179°; C1-P2-C7-C8 -175°; P2 on C7 equatorial; O12 on C11 equatorial; C13 on C14 equatorial,0.00
2,C1-P2-C3-B4 -61°; P2-C3-B4-O5 -100°; C3-B4-O5-H26 -2°; C3-B4-O6-H27 180°; C1-P2-C7-C8 29°; P2 on C7 equatorial; O12 on C11 equatorial; C13 on C14 equatorial,13.54
3,C1-P2-C3-B4 82°; P2-C3-B4-O5 103°; C3-B4-O5-H26 -177°; C3-B4-O6-H27 179°; C1-P2-C7-C8 -176°; P2 on C7 equatorial; O12 on C11 equatorial; C13 on C14 equatorial,17.40
4,C1-P2-C3-B4 168°; P2-C3-B4-O5 -32°; C3-B4-O5-H26 5°; C3-B4-O6-H27 178°; C1-P2-C7-C8 172°,27.15
5,C1-P2-C3-B4 -59°; P2-C3-B4-O5 73°; C3-B4-O5-H26 180°; C3-B4-O6-H27 179°; C1-P2-C7-C8 167°,45.63

O=C(O)C[C@H]1CCC=C1C(F)(F)F:

conformer,shape,energy above the lowest (kJ/mol)
1,O1-C2-O3-H14 1°; O1-C2-C4-C5 9°; C2-C4-C5-C6 71°; C8-C9-C10-F11 -126°,0.00
2,O1-C2-O3-H14 0°; O1-C2-C4-C5 18°; C2-C4-C5-C6 -61°; C8-C9-C10-F11 -130°,1.77
3,O1-C2-O3-H14 0°; O1-C2-C4-C5 -105°; C2-C4-C5-C6 65°; C8-C9-C10-F11 -126°,2.53
4,O1-C2-O3-H14 0°; O1-C2-C4-C5 9°; C2-C4-C5-C6 -64°; C8-C9-C10-F11 119°,3.87
5,O1-C2-O3-H14 0°; O1-C2-C4-C5 -22°; C2-C4-C5-C6 163°; C8-C9-C10-F11 11°,5.01

Cn1nccc1OCN(N)C(=O)O:

conformer,shape,energy above the lowest (kJ/mol)
1,C5-C6-O7-C8 -8°; C6-O7-C8-N9 -72°; O7-C8-N9-N10 -63°; C8-N9-N10-H21 111°; C8-N9-C11-O12 2°,0.00
2,C5-C6-O7-C8 12°; C6-O7-C8-N9 71°; O7-C8-N9-N10 -103°; C8-N9-N10-H21 110°; C8-N9-C11-O12 -178°,0.67
3,C5-C6-O7-C8 1°; C6-O7-C8-N9 -179°; O7-C8-N9-N10 76°; C8-N9-N10-H21 141°; C8-N9-C11-O12 163°,1.02
4,C5-C6-O7-C8 1°; C6-O7-C8-N9 178°; O7-C8-N9-N10 -76°; C8-N9-N10-H21 104°; C8-N9-C11-O12 -164°,1.03
5,C5-C6-O7-C8 0°; C6-O7-C8-N9 173°; O7-C8-N9-N10 -61°; C8-N9-N10-H21 -78°; C8-N9-C11-O12 20°,3.28

N#Cc1ccc(CCCN)cc1:

conformer,shape,energy above the lowest (kJ/mol)
1,C5-C6-C7-C8 81°; C6-C7-C8-C9 61°; C7-C8-C9-N10 58°; C8-C9-N10-H21 66°,0.00
2,C5-C6-C7-C8 -91°; C6-C7-C8-C9 -177°; C7-C8-C9-N10 65°; C8-C9-N10-H21 72°,3.43
3,C5-C6-C7-C8 -111°; C6-C7-C8-C9 60°; C7-C8-C9-N10 61°; C8-C9-N10-H21 166°,5.14
4,C5-C6-C7-C8 -109°; C6-C7-C8-C9 63°; C7-C8-C9-N10 180°; C8-C9-N10-H21 175°,5.28
5,C5-C6-C7-C8 -89°; C6-C7-C8-C9 -180°; C7-C8-C9-N10 -179°; C8-C9-N10-H21 -59°,5.33